Proton affinities (computed, gas phase, 298.15 K, from a machine-learned potential, ±2 kJ/mol)

CC(=O)Nc1ccnc(NC(C)=O)c1:

ion formed: atom | proton affinity (kJ/mol)
CC(=O)Nc1ccnc(NC(C)=[OH+])c1: O | 955
CC(=O)Nc1cc(NC(C)=[OH+])ccn1: O | 893

C=CC=NC(C)=O:

C=CC=[NH+]C(C)=O: N | 908
C=CC=NC(C)=[OH+]: O | 866

CSc1ccc2cc(N(C)C)oc2c1:

CSc1ccc2cc([NH+](C)C)oc2c1: N | 909
C[SH+]c1ccc2cc(N(C)C)oc2c1: S | 885